Conformers (calculated, isolated molecules, atoms numbered as in the SMILES, hydrogens last, ±0.004 eV):

CO[C@H](O)C(=O)Cc1ccc(N)cc1

| conformer | shape | ΔE (eV) |
| --- | --- | --- |
| 1 | C1-O2-C3-O4 -67°; O2-C3-O4-H19 -102°; O2-C3-C5-O6 120°; C3-C5-C7-C8 -50°; C5-C7-C8-C9 -78°; hydrogen bond O4-H···O6 2.03 Å | 0.000 |
| 2 | C1-O2-C3-O4 -67°; O2-C3-O4-H19 -101°; O2-C3-C5-O6 120°; C3-C5-C7-C8 -49°; C5-C7-C8-C9 -76°; hydrogen bond O4-H···O6 2.04 Å | 0.002 |
| 3 | C1-O2-C3-O4 -65°; O2-C3-O4-H19 -102°; O2-C3-C5-O6 120°; C3-C5-C7-C8 -56°; C5-C7-C8-C9 -74°; hydrogen bond O4-H···O6 2.03 Å | 0.002 |
| 4 | C1-O2-C3-O4 57°; O2-C3-O4-H19 -117°; O2-C3-C5-O6 124°; C3-C5-C7-C8 -64°; C5-C7-C8-C9 102°; hydrogen bond O4-H···O6 1.99 Å | 0.063 |
| 5 | C1-O2-C3-O4 57°; O2-C3-O4-H19 -114°; O2-C3-C5-O6 119°; C3-C5-C7-C8 -75°; C5-C7-C8-C9 -67°; hydrogen bond O4-H···O6 2.00 Å | 0.065 |

C[C@H]1C[C@H](C(N)=O)C(=O)O1

| conformer | shape | ΔE (eV) |
| --- | --- | --- |
| 1 | C3-C4-C5-N6 -170°; C4-C5-N6-H18 16°; hydrogen bond N6-H···O9 2.24 Å | 0.000 |
| 2 | C3-C4-C5-N6 -162°; C4-C5-N6-H18 175°; hydrogen bond N6-H···O9 2.04 Å | 0.018 |

C[C@H]1C[C@@H](C(N)=O)C(=O)O1

| conformer | shape | ΔE (eV) |
| --- | --- | --- |
| 1 | C3-C4-C5-N6 160°; C4-C5-N6-H18 -175°; hydrogen bond N6-H···O9 2.03 Å | 0.000 |
| 2 | C3-C4-C5-N6 170°; C4-C5-N6-H18 -174°; hydrogen bond N6-H···O9 2.18 Å | 0.015 |

C/C=C(/C)c1ccc(C(F)(F)F)cc1

| conformer | shape | ΔE (eV) |
| --- | --- | --- |
| 1 | C2-C3-C5-C6 -125°; C7-C8-C9-F10 -79° | 0.000 |
| 2 | C2-C3-C5-C6 -56°; C7-C8-C9-F10 -46° | 0.001 |

CC#CC[P@H]S

| conformer | shape | ΔE (eV) |
| --- | --- | --- |
| 1 | C3-C4-P5-S6 51°; C4-P5-S6-H13 -46° | 0.000 |
| 2 | C3-C4-P5-S6 51°; C4-P5-S6-H13 -46° | 0.001 |
| 3 | C3-C4-P5-S6 165°; C4-P5-S6-H13 117° | 0.017 |
| 4 | C3-C4-P5-S6 -76°; C4-P5-S6-H13 111° | 0.043 |
| 5 | C3-C4-P5-S6 169°; C4-P5-S6-H13 -52° | 0.059 |

O=C[C@]1(Cl)C[C@@H]1/C=N/O

| conformer | shape | ΔE (eV) |
| --- | --- | --- |
| 1 | O1-C2-C3-Cl4 168°; C5-C6-C7-N8 151°; C7-N8-O9-H15 180° | 0.000 |
| 2 | O1-C2-C3-Cl4 162°; C5-C6-C7-N8 21°; C7-N8-O9-H15 178° | 0.082 |
| 3 | O1-C2-C3-Cl4 -6°; C5-C6-C7-N8 -91°; C7-N8-O9-H15 178° | 0.140 |